Geometry and vibrations, computed (gas phase, Å, at the energy minimum):

C1CS[C@H]2CSCS[C@H]2CS1, C7H12S4

Vibrational wavenumbers, cm⁻¹: 63, 95, 109, 161, 191, 223, 243, 270, 287, 310, 345, 370, 435, 491, 540, 647, 662, 686, 704, 741, 751, 778, 785, 839, 846, 870, 928, 942, 1007, 1035, 1052, 1120, 1138, 1159, 1173, 1200, 1213, 1224, 1233, 1254, 1295, 1303, 1319, 1328, 1331, 1349, 1452, 1455, 1456, 1460, 1470, 3041, 3046, 3054, 3059, 3061, 3065, 3066, 3095, 3107, 3119, 3121, 3129
Zero-point energy: 480.3 kJ/mol
Entropy at 298.15 K (vibrations below 60 cm^-1 counted as 60): 444.7 J/(mol K)
Rotational constants (GHz): 1.138, 0.456, 0.394

23
C7H12S4
C 1.206 2.418 1.304
C 2.049 1.720 0.252
S 1.844 -0.074 0.158
C 0.262 -0.201 -0.729
C 0.384 -1.432 -1.633
S -1.209 -1.964 -2.296
C -1.923 -2.677 -0.786
S -1.307 -1.944 0.756
C -0.985 -0.255 0.169
C -0.946 0.645 1.394
S -0.578 2.379 1.023
H 1.457 3.480 1.322
H 1.410 2.008 2.293
H 1.862 2.144 -0.735
H 3.106 1.863 0.484
H 0.180 0.693 -1.350
H 0.833 -2.264 -1.091
H 1.018 -1.207 -2.487
H -1.695 -3.739 -0.723
H -3.000 -2.546 -0.867
H -1.839 0.034 -0.446
H -1.923 0.630 1.875
H -0.208 0.291 2.115

COC(=O)c1ncc(N)o1, C5H6N2O3

Vibrational wavenumbers, cm⁻¹: 57, 104, 137, 156, 197, 199, 296, 321, 359, 418, 531, 618, 661, 695, 731, 785, 793, 825, 964, 1006, 1035, 1099, 1148, 1186, 1194, 1233, 1296, 1366, 1448, 1482, 1498, 1507, 1578, 1625, 1676, 1788, 3067, 3149, 3185, 3280, 3570, 3677
Zero-point energy: 310.7 kJ/mol
Entropy at 298.15 K (vibrations below 60 cm^-1 counted as 60): 400.7 J/(mol K)
Rotational constants (GHz): 4.180, 0.773, 0.655

16
C5H6N2O3
C -2.197 -0.568 -2.648
O -1.368 -0.839 -1.512
C -0.717 0.230 -1.053
O -0.786 1.338 -1.520
C 0.113 -0.110 0.116
N 0.260 -1.236 0.728
C 1.138 -0.964 1.761
C 1.478 0.353 1.700
N 2.348 1.168 2.386
O 0.835 0.916 0.657
H -2.656 -1.516 -2.900
H -1.595 -0.198 -3.474
H -2.951 0.172 -2.396
H 1.461 -1.716 2.457
H 2.070 2.136 2.388
H 2.566 0.835 3.310

C[C@H]1C=CCC[C@@H]1C, C8H14

Vibrational wavenumbers, cm⁻¹: 83, 191, 211, 225, 296, 304, 357, 408, 441, 484, 548, 689, 735, 806, 851, 897, 937, 958, 977, 993, 994, 1060, 1075, 1124, 1126, 1136, 1155, 1222, 1243, 1271, 1314, 1326, 1330, 1378, 1386, 1398, 1407, 1413, 1431, 1483, 1496, 1500, 1505, 1507, 1515, 1702, 2978, 2997, 3016, 3020, 3029, 3034, 3062, 3072, 3100, 3106, 3113, 3124, 3138, 3166
Zero-point energy: 531.4 kJ/mol
Entropy at 298.15 K (vibrations below 60 cm^-1 counted as 60): 366.4 J/(mol K)
Rotational constants (GHz): 2.701, 2.045, 1.263

22
C8H14
C 1.187 1.946 0.082
C 0.871 0.453 0.129
C 0.735 0.011 1.563
C -0.216 -0.807 2.015
C -1.241 -1.437 1.119
C -0.838 -1.317 -0.344
C -0.378 0.097 -0.684
C -0.145 0.241 -2.182
H 0.355 2.522 0.493
H 1.371 2.289 -0.934
H 2.073 2.171 0.675
H 1.720 -0.083 -0.314
H 1.460 0.416 2.263
H -0.257 -1.040 3.072
H -1.374 -2.486 1.393
H -2.212 -0.958 1.281
H -1.667 -1.606 -0.992
H -0.015 -2.009 -0.551
H -1.173 0.790 -0.382
H 0.138 1.255 -2.458
H 0.652 -0.431 -2.506
H -1.045 -0.017 -2.739